Enthalpies of isomers, computed (isolated molecules, 298.15 K)

C11H11Cl (±0.9 kJ/mol):

{"isomer": "C=CC/C=C\\c1cccc(Cl)c1", "enthalpy_above_the_lowest_of_these_kj_per_mol": 4.8}
{"isomer": "C=CC/C=C/c1cccc(Cl)c1", "enthalpy_above_the_lowest_of_these_kj_per_mol": 0.0}

C7H9NO5S (±3 kJ/mol):

{"isomer": "C=C[C@@]1([N+](=O)[O-])O[C@@H](C(C)=O)S[C@H]1O", "enthalpy_above_the_lowest_of_these_kj_per_mol": 381.8}
{"isomer": "CS(=O)(=O)[C@@H](Nc1ccco1)C(=O)O", "enthalpy_above_the_lowest_of_these_kj_per_mol": 105.6}
{"isomer": "CS(=O)(=O)[C@@H]1C(=O)NC(=O)[C@H]1[C@@H]1CO1", "enthalpy_above_the_lowest_of_these_kj_per_mol": 81.0}
{"isomer": "COC(=O)[C@@H]1C(=O)NC(=O)[C@H]1[S@](C)=O", "enthalpy_above_the_lowest_of_these_kj_per_mol": 0.0}

C13H18N4O (±1.2 kJ/mol):

{"isomer": "CC(=O)[C@@H]1C[C@@H]2CC[C@H]2C[C@@H]1/C=N/c1c[nH]nn1", "enthalpy_above_the_lowest_of_these_kj_per_mol": 18.4}
{"isomer": "CC(=O)[C@@H]1C[C@@H]2CC[C@H]2C[C@H]1/C=N/c1c[nH]nn1", "enthalpy_above_the_lowest_of_these_kj_per_mol": 10.0}
{"isomer": "CC(=O)[C@@H]1C[C@@H]2CC[C@@H]2C[C@H]1/C=N\\c1c[nH]nn1", "enthalpy_above_the_lowest_of_these_kj_per_mol": 6.5}
{"isomer": "CC(=O)[C@@H]1C[C@@H]2CC[C@@H]2C[C@@H]1/C=N/c1c[nH]nn1", "enthalpy_above_the_lowest_of_these_kj_per_mol": 0.0}

C8H6ClN3O2 (±1 kJ/mol):

{"isomer": "C=C(/C=N\\O)C(=O)c1cnc(Cl)cn1", "enthalpy_above_the_lowest_of_these_kj_per_mol": 2.7}
{"isomer": "C=C(/C=N/O)C(=O)c1cnc(Cl)cn1", "enthalpy_above_the_lowest_of_these_kj_per_mol": 0.0}

C15H21N3O2S3 (±1.4 kJ/mol):

{"isomer": "C=CN1CS[C@@]2(S(N)(=O)=O)CCN[C@H](Sc3ccccc3)C[C@H]12", "enthalpy_above_the_lowest_of_these_kj_per_mol": 18.9}
{"isomer": "C=CN1CS[C@@]2(S(N)(=O)=O)CCN[C@@H](Sc3ccccc3)C[C@H]12", "enthalpy_above_the_lowest_of_these_kj_per_mol": 17.7}
{"isomer": "C=CN1CS[C@@]2(S(N)(=O)=O)CCN[C@@H](Sc3ccccc3)C[C@@H]12", "enthalpy_above_the_lowest_of_these_kj_per_mol": 4.1}
{"isomer": "C=CN1CS[C@@]2(S(N)(=O)=O)CCN[C@H](Sc3ccccc3)C[C@@H]12", "enthalpy_above_the_lowest_of_these_kj_per_mol": 0.0}

C7H11NO3S (±0.9 kJ/mol):

{"isomer": "C=C[C@@H](N/C=C/C(=O)O)[S@](C)=O", "enthalpy_above_the_lowest_of_these_kj_per_mol": 19.0}
{"isomer": "C=C[C@@H](N/C=C/C(=O)O)[S@@](C)=O", "enthalpy_above_the_lowest_of_these_kj_per_mol": 17.6}
{"isomer": "C=C[C@@H](N/C=C\\C(=O)O)[S@@](C)=O", "enthalpy_above_the_lowest_of_these_kj_per_mol": 8.4}
{"isomer": "C=C[C@@H](N/C=C\\C(=O)O)[S@](C)=O", "enthalpy_above_the_lowest_of_these_kj_per_mol": 0.0}

C7H11ClF4N2O3 (±1.1 kJ/mol):

{"isomer": "CO[C@@H]([C@](F)(Cl)OCN)[C@@]1(O)C[N@@]1C(F)(F)F", "enthalpy_above_the_lowest_of_these_kj_per_mol": 14.9}
{"isomer": "CO[C@H]([C@@](F)(Cl)OCN)[C@@]1(O)C[N@@]1C(F)(F)F", "enthalpy_above_the_lowest_of_these_kj_per_mol": 5.7}
{"isomer": "CO[C@@H]([C@](F)(Cl)OCN)[C@@]1(O)C[N@]1C(F)(F)F", "enthalpy_above_the_lowest_of_these_kj_per_mol": 3.4}
{"isomer": "CO[C@@H]([C@@](F)(Cl)OCN)[C@]1(O)C[N@@]1C(F)(F)F", "enthalpy_above_the_lowest_of_these_kj_per_mol": 0.0}

C6H13NOS (±0.8 kJ/mol):

{"isomer": "CN1CC[C@@H](S)[C@]1(C)O", "enthalpy_above_the_lowest_of_these_kj_per_mol": 9.2}
{"isomer": "CN1CC[C@@H](S)[C@@]1(C)O", "enthalpy_above_the_lowest_of_these_kj_per_mol": 0.0}